**Reaction enthalpies from bond strengths, calculated (gas phase, 298.15 K, bond dissociation enthalpies in kJ/mol, machine-learned potential, ±2 kJ/mol)**

C#Cc1cccc(N)c1C#C + ammonia (N) -> aminoacetylene (C#CN) + C#Cc1ccccc1N: ΔH 53.9 kJ/mol
  broken: C-C in C#Cc1cccc(N)c1C#C 586.3, N-H in ammonia (N) 448.6
  formed: C-N in aminoacetylene (C#CN) 505.5, C-H in C#Cc1ccccc1N 475.5